Isomers (calculated, gas phase, 298.15 K):

**C4H6O3S (±0.18 kcal/mol)**

isomer: ΔH relative to the lowest isomer listed (kcal/mol)
O=C1O[C@@H](S)C[C@@H]1O: 0.0
O=C1O[C@@H](S)C[C@H]1O: 0.4

**C8H17NO2Si (±0.2 kcal/mol)**

C/N=C(/CC(=O)O)C[Si](C)(C)C: 0.0
C/N=C(\CC(=O)O)C[Si](C)(C)C: 3.9

**C14H29F3N3PS (±0.3 kcal/mol)**

CN(C)[C@@]1(C(F)(F)F)C[C@H](C(C)(C)CP(C)C)C[C@H](NN)S1: 0.0
CN(C)[C@@]1(C(F)(F)F)C[C@@H](C(C)(C)CP(C)C)C[C@@H](NN)S1: 3.5
CN(C)[C@@]1(C(F)(F)F)C[C@@H](C(C)(C)CP(C)C)C[C@H](NN)S1: 3.7

**C8H17BFNO3 (±0.2 kcal/mol)**

OCC[C@@H]1CCNC[C@@H](B(O)O)[C@@H]1F: 0.0
OCC[C@@H]1CCNC[C@H](B(O)O)[C@@H]1F: 0.2
OCC[C@@H]1CCNC[C@H](B(O)O)[C@H]1F: 0.7
OCC[C@@H]1CCNC[C@@H](B(O)O)[C@H]1F: 3.4

**C16H18FN3O4 (±0.3 kcal/mol)**

C=CCC(=O)c1ccn(C(=O)N(/C=N/O)[C@@H]2C[C@H](F)[C@H]2OC=C)c1: 0.0
C=CCC(=O)c1ccn(C(=O)N(/C=N/O)[C@@H]2C[C@H](F)[C@@H]2OC=C)c1: 2.9
C=CCC(=O)c1ccn(C(=O)N(/C=N\O)[C@@H]2C[C@H](F)[C@@H]2OC=C)c1: 3.3
C=CCC(=O)c1ccn(C(=O)N(/C=N\O)[C@@H]2C[C@@H](F)[C@@H]2OC=C)c1: 3.3

**C11H7NO3 (±0.7 kcal/mol)**

COC(=O)c1ccc2cc(C#N)oc2c1: 0.0
CC(=O)Oc1ccc2cc(C#N)oc2c1: 1.0
N#Cc1ccc(C(=O)C(=O)[C@@H]2CO2)cc1: 37.0
O=Cc1cccc2ccc([N+](=O)[O-])cc12: 50.6
C#CCC(=C=O)c1ccc([N+](=O)[O-])cc1: 112.1

**C13H22N6O2 (±0.3 kcal/mol)**

N#C[C@@H]1C[C@@H]2[C@H](CNCN[C@@H]3C[C@H]([N+](=O)[O-])CN[C@H]23)CN1: 0.0
N#C[C@@H]1C[C@@H]2[C@H](CNCN[C@H]3C[C@H]([N+](=O)[O-])CN[C@H]23)CN1: 1.9
N#C[C@@H]1C[C@@H]2[C@@H](CNCN[C@@H]3C[C@@H]([N+](=O)[O-])CN[C@H]23)CN1: 2.1
N#C[C@@H]1C[C@H]2[C@@H](CNCN[C@@H]3C[C@@H]([N+](=O)[O-])CN[C@@H]23)CN1: 4.6

**C14H18O (±0.2 kcal/mol)**

CC(C)(C)[C@H]1C=C[C@@H](c2ccco2)C=C1: 0.0
CC(C)(C)[C@H]1C=C[C@H](c2ccco2)C=C1: 0.7